Relaxed molecules, computed positions (bohr). Atoms in no particular order

atom	x (bohr)	y (bohr)	z (bohr)
C1	0.975	1.308	-0.122
H2	5.466	0.905	0.985
H3	-4.153	1.746	-0.369
C4	2.372	-0.788	-1.516
C5	-0.931	0.726	1.932
O6	4.171	-4.411	-4.001
C7	3.676	0.546	0.093
H8	-4.931	-0.169	2.244
H9	0.731	3.289	4.665
C10	-3.514	0.159	0.785
H11	0.538	3.031	-1.166
H12	3.800	-5.635	-5.286
H13	-1.713	4.631	2.838
C14	-1.100	2.912	3.802
H15	-1.330	-2.108	-4.353
H16	-2.453	2.511	5.301
O17	-0.034	-3.277	-4.835
B18	2.154	-2.899	-3.522
H19	-3.445	-1.522	-0.408
H20	-0.272	-0.957	2.934

Bonds of each atom but hydrogen, with their lengths:
C1: C4 2.879, C5 2.862, C7 2.815, H11 2.061
C4: C1 2.879, C7 2.464, B18 2.920
C5: C1 2.862, C10 2.883, C14 2.882, H20 2.067
O6: H12 1.813, B18 2.566
C7: C1 2.815, H2 2.032, C4 2.464
C10: H3 2.064, C5 2.883, H8 2.060, H19 2.062
C14: C5 2.882, H9 2.059, H13 2.064, H16 2.059
O17: H15 1.811, B18 2.580
B18: C4 2.920, O6 2.566, O17 2.580

Double bond: C4=C7

SMILES: CC(C)[C@H]1C=C1B(O)O

Atoms in the order of the SMILES: C14, C5, C10, C1, C7, C4, B18, O17, O6


atom	x (bohr)	y (bohr)	z (bohr)
H1	-6.198	-1.668	2.790
C2	3.697	2.420	-0.973
N3	-0.416	-1.474	0.964
H4	0.160	1.818	-2.793
F5	5.934	1.196	-0.614
H6	-5.027	1.443	2.848
H7	0.396	-2.963	-2.522
H8	3.019	-2.635	-0.493
C9	-4.484	-0.542	2.876
H10	-3.483	-0.939	4.627
C11	1.904	0.780	-2.446
H12	0.300	-1.026	2.663
C13	-2.922	-1.084	0.557
O14	-3.841	-1.168	-1.555
F15	2.770	2.932	1.380
C16	1.297	-1.726	-1.153
H17	4.109	4.220	-1.880
H18	2.788	0.419	-4.274

Bonds of each atom but hydrogen, with their lengths:
C2: F5 2.575, C11 2.842, F15 2.580, H17 2.057
N3: H12 1.897, C13 2.569, C16 2.735
F5: C2 2.575
C9: H1 2.053, H6 2.058, H10 2.056, C13 2.848
C11: C2 2.842, H4 2.059, C16 2.884, H18 2.062
C13: N3 2.569, C9 2.848, O14 2.305
O14: C13 2.305
F15: C2 2.580
C16: N3 2.735, H7 2.053, H8 2.056, C11 2.884

Double bond: C13=O14

SMILES: CC(=O)NCCC(F)F

Atoms in the order of the SMILES: C9, C13, O14, N3, C16, C11, C2, F15, F5